Effects of one substituent, calculated (isolated molecules, 298.15 K, from a machine-learned potential, ±0.02 eV)

Bond dissociation enthalpy:

substituent: molecule | product | bond dissociation enthalpy (eV)
H: O=[N+]([O-])c1cccs1 | O=[N+]([O-])c1c[c]cs1 + [H] | 5.037
4-aminophenyl: Nc1ccc(-c2ccc([N+](=O)[O-])s2)cc1 | Nc1ccc(-c2[c]cc([N+](=O)[O-])s2)cc1 + [H] | 5.010
vinyl: C=Cc1ccc([N+](=O)[O-])s1 | C=Cc1[c]cc([N+](=O)[O-])s1 + [H] | 5.040
phenyl: O=[N+]([O-])c1ccc(-c2ccccc2)s1 | O=[N+]([O-])c1c[c]c(-c2ccccc2)s1 + [H] | 5.016
bromo: O=[N+]([O-])c1ccc(Br)s1 | O=[N+]([O-])c1c[c]c(Br)s1 + [H] | 5.092
isopropyl: CC(C)c1ccc([N+](=O)[O-])s1 | CC(C)c1[c]cc([N+](=O)[O-])s1 + [H] | 5.022
2-oxopropyl: CC(=O)Cc1ccc([N+](=O)[O-])s1 | CC(=O)Cc1[c]cc([N+](=O)[O-])s1 + [H] | 5.035

carbamoyl: CC(=O)Oc1ccc(C(N)=O)s1 | CC(=O)Oc1c[c]c(C(N)=O)s1 + [H] | 4.948
cyano: CC(=O)Oc1ccc(C#N)s1 | CC(=O)Oc1c[c]c(C#N)s1 + [H] | 5.065
mercapto: CC(=O)Oc1ccc(S)s1 | CC(=O)Oc1c[c]c(S)s1 + [H] | 5.025
isopropyl: CC(=O)Oc1ccc(C(C)C)s1 | CC(=O)Oc1c[c]c(C(C)C)s1 + [H] | 4.993
dimethylamino: CC(=O)Oc1ccc(N(C)C)s1 | CC(=O)Oc1c[c]c(N(C)C)s1 + [H] | 5.006
methoxy: COc1ccc(OC(C)=O)s1 | COc1[c]cc(OC(C)=O)s1 + [H] | 5.030
vinyl: C=Cc1ccc(OC(C)=O)s1 | C=Cc1[c]cc(OC(C)=O)s1 + [H] | 5.001
bromo: CC(=O)Oc1ccc(Br)s1 | CC(=O)Oc1c[c]c(Br)s1 + [H] | 5.052
cyclopropyl: CC(=O)Oc1ccc(C2CC2)s1 | CC(=O)Oc1c[c]c(C2CC2)s1 + [H] | 4.991
phenyl: CC(=O)Oc1ccc(-c2ccccc2)s1 | CC(=O)Oc1c[c]c(-c2ccccc2)s1 + [H] | 4.975
amino: CC(=O)Oc1ccc(N)s1 | CC(=O)Oc1c[c]c(N)s1 + [H] | 5.014
acetoxy: CC(=O)Oc1ccc(OC(C)=O)s1 | CC(=O)Oc1[c]cc(OC(C)=O)s1 + [H] | 5.040
ethyl: CCc1ccc(OC(C)=O)s1 | CCc1[c]cc(OC(C)=O)s1 + [H] | 4.983
formyl: CC(=O)Oc1ccc(C=O)s1 | CC(=O)Oc1c[c]c(C=O)s1 + [H] | 5.018
methoxycarbonyl: COC(=O)c1ccc(OC(C)=O)s1 | COC(=O)c1[c]cc(OC(C)=O)s1 + [H] | 5.053
aminomethyl: CC(=O)Oc1ccc(CN)s1 | CC(=O)Oc1c[c]c(CN)s1 + [H] | 4.985
H: CC(=O)Oc1cccs1 | CC(=O)Oc1c[c]cs1 + [H] | 4.993
methyl: CC(=O)Oc1ccc(C)s1 | CC(=O)Oc1c[c]c(C)s1 + [H] | 4.987
carboxy: CC(=O)Oc1ccc(C(=O)O)s1 | CC(=O)Oc1c[c]c(C(=O)O)s1 + [H] | 5.049
acetamido: CC(=O)Nc1ccc(OC(C)=O)s1 | CC(=O)Nc1[c]cc(OC(C)=O)s1 + [H] | 5.026

Oxime formation with NO:

substituent: molecule | product | reaction enthalpy (eV)
tert-butyl: CC(=O)OCC(=O)c1cccc(C(C)(C)C)c1 | CC(=O)OCC(=NO)c1cccc(C(C)(C)C)c1 + O | -0.408
methylthio: CSc1cccc(C(=O)COC(C)=O)c1 | CSc1cccc(C(COC(C)=O)=NO)c1 + O | -0.391
ethynyl: C#Cc1cccc(C(=O)COC(C)=O)c1 | C#Cc1cccc(C(COC(C)=O)=NO)c1 + O | -0.419
chloro: CC(=O)OCC(=O)c1cccc(Cl)c1 | CC(=O)OCC(=NO)c1cccc(Cl)c1 + O | -0.432
nitro: CC(=O)OCC(=O)c1cccc([N+](=O)[O-])c1 | CC(=O)OCC(=NO)c1cccc([N+](=O)[O-])c1 + O | -0.462
vinyl: C=Cc1cccc(C(=O)COC(C)=O)c1 | C=Cc1cccc(C(COC(C)=O)=NO)c1 + O | -0.402
hydroxymethyl: CC(=O)OCC(=O)c1cccc(CO)c1 | CC(=O)OCC(=NO)c1cccc(CO)c1 + O | -0.416
methoxycarbonyl: COC(=O)c1cccc(C(=O)COC(C)=O)c1 | COC(=O)c1cccc(C(COC(C)=O)=NO)c1 + O | -0.422
amino: CC(=O)OCC(=O)c1cccc(N)c1 | CC(=O)OCC(=NO)c1cccc(N)c1 + O | -0.394
dimethylamino: CC(=O)OCC(=O)c1cccc(N(C)C)c1 | CC(=O)OCC(=NO)c1cccc(N(C)C)c1 + O | -0.386
acetamido: CC(=O)Nc1cccc(C(=O)COC(C)=O)c1 | CC(=O)Nc1cccc(C(COC(C)=O)=NO)c1 + O | -0.387
carboxy: CC(=O)OCC(=O)c1cccc(C(=O)O)c1 | CC(=O)OCC(=NO)c1cccc(C(=O)O)c1 + O | -0.440
cyano: CC(=O)OCC(=O)c1cccc(C#N)c1 | CC(=O)OCC(=NO)c1cccc(C#N)c1 + O | -0.468
H: CC(=O)OCC(=O)c1ccccc1 | CC(=O)OCC(=NO)c1ccccc1 + O | -0.414
methyl: CC(=O)OCC(=O)c1cccc(C)c1 | CC(=O)OCC(=NO)c1cccc(C)c1 + O | -0.409
mercapto: CC(=O)OCC(=O)c1cccc(S)c1 | CC(=O)OCC(=NO)c1cccc(S)c1 + O | -0.396
hydroxy: CC(=O)OCC(=O)c1cccc(O)c1 | CC(=O)OCC(=NO)c1cccc(O)c1 + O | -0.388
methoxy: COc1cccc(C(=O)COC(C)=O)c1 | COc1cccc(C(COC(C)=O)=NO)c1 + O | -0.384
aminomethyl: CC(=O)OCC(=O)c1cccc(CN)c1 | CC(=O)OCC(=NO)c1cccc(CN)c1 + O | -0.394
isopropyl: CC(=O)OCC(=O)c1cccc(C(C)C)c1 | CC(=O)OCC(=NO)c1cccc(C(C)C)c1 + O | -0.422